# Calculated conformers (isolated molecules, atoms numbered as in the SMILES, hydrogens last, ±0.1 kcal/mol)

## CC(C)(C)/C=C/C(=O)Cc1ccc(Cl)cc1

conformer	shape	relative energy (kcal/mol)
1	C1-C2-C5-C6 -124°; C5-C6-C7-O8 177°; C6-C7-C9-C10 75°; C7-C9-C10-C11 49°	0.00
2	C1-C2-C5-C6 1°; C5-C6-C7-O8 -176°; C6-C7-C9-C10 -79°; C7-C9-C10-C11 130°	0.00
3	C1-C2-C5-C6 -122°; C5-C6-C7-O8 -1°; C6-C7-C9-C10 -68°; C7-C9-C10-C11 113°	0.29
4	C1-C2-C5-C6 -121°; C5-C6-C7-O8 4°; C6-C7-C9-C10 -66°; C7-C9-C10-C11 -59°	0.31
5	C1-C2-C5-C6 123°; C5-C6-C7-O8 5°; C6-C7-C9-C10 -57°; C7-C9-C10-C11 117°	0.38

## Cc1ccc(C(=N)CC(F)(F)F)cc1

conformer	shape	relative energy (kcal/mol)
1	C4-C5-C6-N7 36°; C5-C6-C8-C9 70°; C6-C8-C9-F10 174°	0.00
2	C4-C5-C6-N7 7°; C5-C6-C8-C9 -95°; C6-C8-C9-F10 60°	0.00
3	C4-C5-C6-N7 -34°; C5-C6-C8-C9 -70°; C6-C8-C9-F10 -175°	0.01
4	C4-C5-C6-N7 171°; C5-C6-C8-C9 95°; C6-C8-C9-F10 60°	0.05
5	C4-C5-C6-N7 27°; C5-C6-C8-C9 -102°; C6-C8-C9-F10 178°	0.64

## CN(/C=C/OC(F)(F)F)CB(O)O

conformer	shape	relative energy (kcal/mol)
1	C1-N2-C3-C4 -142°; C3-C4-O5-C6 115°; C4-O5-C6-F7 -63°; C1-N2-C10-B11 -151°; N2-C10-B11-O12 -162°	0.00
2	C1-N2-C3-C4 155°; C3-C4-O5-C6 121°; C4-O5-C6-F7 -61°; C1-N2-C10-B11 -72°; N2-C10-B11-O12 153°	1.29
3	C1-N2-C3-C4 -3°; C3-C4-O5-C6 116°; C4-O5-C6-F7 59°; C1-N2-C10-B11 -68°; N2-C10-B11-O12 -23°	4.31
4	C1-N2-C3-C4 -3°; C3-C4-O5-C6 -6°; C4-O5-C6-F7 -177°; C1-N2-C10-B11 -67°; N2-C10-B11-O12 -25°	6.65

## O/N=C/[C@H](C[C@@H](NO)c1nccnn1)Sc1ncon1

conformer	shape	relative energy (kcal/mol)
1	H21-O1-N2-C3 180°; N2-C3-C4-C5 -123°; C3-C4-C5-C6 70°; C4-C5-C6-N7 61°; C5-C6-N7-O8 176°	0.00
2	H21-O1-N2-C3 179°; N2-C3-C4-C5 10°; C3-C4-C5-C6 70°; C4-C5-C6-N7 61°; C5-C6-N7-O8 178°	0.94
3	H21-O1-N2-C3 179°; N2-C3-C4-C5 -119°; C3-C4-C5-C6 66°; C4-C5-C6-N7 65°; C5-C6-N7-O8 -176°	0.99
4	H21-O1-N2-C3 180°; N2-C3-C4-C5 -119°; C3-C4-C5-C6 174°; C4-C5-C6-N7 174°; C5-C6-N7-O8 178°	1.51
5	H21-O1-N2-C3 -180°; N2-C3-C4-C5 -127°; C3-C4-C5-C6 82°; C4-C5-C6-N7 -59°; C5-C6-N7-O8 -174°	1.63

## N#C[C@](O)(CC1CC1)c1ccncc1

conformer	shape	relative energy (kcal/mol)
1	C2-C3-O4-H15 -76°; C2-C3-C5-C6 63°; C3-C5-C6-C7 156°; C2-C3-C9-C10 -143°	0.00
2	C2-C3-O4-H15 66°; C2-C3-C5-C6 -59°; C3-C5-C6-C7 -157°; C2-C3-C9-C10 21°	0.17
3	C2-C3-O4-H15 64°; C2-C3-C5-C6 -63°; C3-C5-C6-C7 86°; C2-C3-C9-C10 -165°	0.25
4	C2-C3-O4-H15 62°; C2-C3-C5-C6 -179°; C3-C5-C6-C7 160°; C2-C3-C9-C10 38°	0.86
5	C2-C3-O4-H15 62°; C2-C3-C5-C6 -175°; C3-C5-C6-C7 -152°; C2-C3-C9-C10 35°	1.39

## CC(C)[C@H]1CCC[C@H]2C[C@H](OC(=O)C3CC3)CCC[C@@H]2N1

conformer	shape	relative energy (kcal/mol)
1	C1-C2-C4-C5 70°; C9-C10-O11-C12 154°; C10-O11-C12-O13 -1°; O11-C12-C14-C15 -148°	0.00
2	C1-C2-C4-C5 70°; C9-C10-O11-C12 82°; C10-O11-C12-O13 1°; O11-C12-C14-C15 149°	0.42
3	C1-C2-C4-C5 54°; C9-C10-O11-C12 154°; C10-O11-C12-O13 -1°; O11-C12-C14-C15 35°	1.13
4	C1-C2-C4-C5 171°; C9-C10-O11-C12 154°; C10-O11-C12-O13 -1°; O11-C12-C14-C15 146°	1.30
5	C1-C2-C4-C5 71°; C9-C10-O11-C12 -71°; C10-O11-C12-O13 -1°; O11-C12-C14-C15 149°	2.28